Computed positions (Å), relaxed positions (Å), forces (eV/Å, ±0.009) and work on the way back, half of force times distance (eV), distorted molecules. Atoms in the order of the SMILES, hydrogens last

CCNC(=O)NF

{"atoms": ["C", "C", "N", "C", "O", "N", "F", "H", "H", "H", "H", "H", "H", "H"],
 "positions": [[-1.246, -1.34, 0.478], [0.041, -1.298, -0.267], [0.687, -0.017, 0.097], [0.381, 1.102, -0.63], [-0.368, 1.357, -1.535], [1.217, 2.337, -0.27], [1.718, 2.205, 1.044], [-1.968, -0.571, 0.112], [-1.745, -2.318, 0.156], [-1.139, -1.292, 1.581], [0.648, -2.034, -0.105], [-0.128, -1.155, -1.39], [1.313, 0.008, 0.922], [0.582, 3.027, -0.225]],
 "relaxed_positions": [[-1.308, -1.346, 0.446], [0.023, -1.225, -0.277], [0.722, 0.007, 0.042], [0.439, 1.14, -0.62], [-0.338, 1.264, -1.543], [1.212, 2.277, -0.251], [1.703, 2.15, 1.074], [-1.959, -0.52, 0.167], [-1.803, -2.279, 0.18], [-1.167, -1.328, 1.526], [0.683, -2.051, -0.021], [-0.131, -1.24, -1.354], [1.325, 0.063, 0.841], [0.598, 3.084, -0.211]],
 "forces": [[-2.299, -1.799, -0.622], [-3.235, 6.449, -2.439], [0.428, 0.323, -0.546], [2.318, 2.149, 1.783], [-0.469, -1.393, -0.211], [1.913, -5.251, -0.694], [0.065, 0.144, 0.315], [0.851, -0.308, 0.468], [0.418, 1.023, 0.91], [-0.023, -0.093, -0.773], [3.537, -4.31, 1.047], [0.02, -0.698, 1.495], [-0.737, 0.532, -1.214], [-2.787, 3.229, 0.48]],
 "work": [[0.087], [0.277], [0.026], [0.117], [0.059], [0.146], [0.0], [0.009], [0.019], [0.023], [0.143], [0.057], [0.059], [0.073]]}

Sum of the work: 1.094 eV. Energy above the relaxed shape: 1.075 eV

[SiH3]CP

{"atoms": ["Si", "C", "P", "H", "H", "H", "H", "H", "H", "H"],
 "positions": [[0.123, 0.981, -0.585], [0.7, -0.271, 0.519], [-0.445, -1.666, 0.922], [-0.032, 0.398, -1.985], [1.131, 2.268, -0.521], [-1.165, 1.655, -0.103], [1.66, -0.747, 0.229], [0.856, 0.204, 1.733], [-1.826, -0.945, 0.941], [-0.814, -1.914, -0.619]],
 "relaxed_positions": [[0.128, 1.057, -0.615], [0.645, -0.279, 0.58], [-0.569, -1.671, 0.748], [-0.052, 0.469, -1.957], [1.136, 2.136, -0.7], [-1.154, 1.64, -0.172], [1.598, -0.718, 0.277], [0.803, 0.135, 1.577], [-1.737, -0.884, 0.89], [-0.799, -1.887, -0.631]],
 "forces": [[-0.18, 3.53, -1.274], [1.079, -0.521, 5.109], [-2.625, 0.273, -3.027], [0.089, 0.415, 0.728], [-1.01, -1.657, -0.391], [0.581, -0.731, -0.329], [-0.459, 0.409, 0.28], [-0.087, -1.058, -3.619], [1.964, -0.609, 0.267], [0.648, -0.051, 2.255]],
 "work": [[0.153], [0.128], [0.425], [0.024], [0.142], [0.02], [0.027], [0.321], [0.062], [-0.009]]}

Sum of the work: 1.293 eV. Energy above the relaxed shape: 1.453 eV